# Bonds broken and formed (computed, gas phase, 298.15 K, bond dissociation enthalpies in kJ/mol, ±3 kJ/mol)

O=[N+]([O-])c1ccc(C=CC(O)[N+](=O)[O-])cc1 + hydrogen fluoride, F → O=[N+]([O-])c1ccc(F)cc1 + C=CC(O)[N+](=O)[O-]: ΔH 63.9 kJ/mol
  broken: C-C in O=[N+]([O-])c1ccc(C=CC(O)[N+](=O)[O-])cc1 494.0, F-H in hydrogen fluoride, F 570.3
  formed: C-F in O=[N+]([O-])c1ccc(F)cc1 529.9, C-H in C=CC(O)[N+](=O)[O-] 470.5